Computed tautomeric equilibria (gas phase, 298.15 K, machine-learned potential, ±0.4 kcal/mol)

tautomer A    tautomer B        ΔH (A to B) (kcal/mol)  ΔG (A to B) (kcal/mol)
Cc1cnccc1O    Cc1c[nH]ccc1=O    2.0                     2.0
Cc1cnccc1O    CC1C=NC=CC1=O     21.3                    20.8
Cc1cnccc1S    CC1C=NC=CC1=S     26.1                    26.4
Cc1cnccc1S    Cc1c[nH]ccc1=S    4.7                     5.5
Fc1cnccc1S    Fc1c[nH]ccc1=S    9.1                     9.4
Fc1cnccc1S    FC1C=NC=CC1=S     30.4                    30.3
N#Cc1cnccc1N  N#Cc1c[nH]ccc1=N  16.4                    16.4
N#Cc1cnccc1O  N#Cc1c[nH]ccc1=O  4.7                     4.5
N#Cc1cnccc1O  N#CC1C=NC=CC1=O   27.6                    26.8
NCc1ccncc1O   NCC1C=CN=CC1=O    26.5                    25.4
NCc1ccncc1S   NCC1C=CN=CC1=S    28.8                    28.4
NCc1cnccc1N   N=c1cc[nH]cc1CN   16.1                    15.7